Computed proton affinities (isolated molecules, 298.15 K, machine-learned potential, ±0.02 eV):

**COC(C)=NCC#N**

ion formed: atom, proton affinity (eV)
- COC(C)=[NH+]CC#N: N, 9.436
- COC(C)=NCC#[NH+]: N, 8.400
- C[OH+]C(C)=NCC#N: O, 7.715

**C=CCCC(O)(C#N)c1ccc(F)cc1**

- C=CCCC(O)(C#[NH+])c1ccc(F)cc1: N, 8.334
- C=CCCC([OH2+])(C#N)c1ccc(F)cc1: O, 8.212